Calculated conformers (gas phase, atoms numbered as in the SMILES, hydrogens last, ±0.1 kcal/mol):

CO/C(Cc1ccccc1)=N/CC1CCC1

conformer: shape | ΔE (kcal/mol)
1: C1-O2-C3-C4 -177°; O2-C3-C4-C5 100°; C3-C4-C5-C6 -52°; C3-N11-C12-C13 125°; N11-C12-C13-C14 -174° | 0.00
2: C1-O2-C3-C4 -177°; O2-C3-C4-C5 100°; C3-C4-C5-C6 121°; C3-N11-C12-C13 118°; N11-C12-C13-C14 54° | 0.20
3: C1-O2-C3-C4 -178°; O2-C3-C4-C5 99°; C3-C4-C5-C6 122°; C3-N11-C12-C13 126°; N11-C12-C13-C14 47° | 1.11
4: C1-O2-C3-C4 177°; O2-C3-C4-C5 -91°; C3-C4-C5-C6 61°; C3-N11-C12-C13 105°; N11-C12-C13-C14 51° | 1.26
5: C1-O2-C3-C4 179°; O2-C3-C4-C5 -108°; C3-C4-C5-C6 46°; C3-N11-C12-C13 165°; N11-C12-C13-C14 66° | 1.43

CO/C(Cc1ccccc1)=N\CC1CCC1

1: C1-O2-C3-C4 15°; O2-C3-C4-C5 72°; C3-C4-C5-C6 45°; C3-N11-C12-C13 -84°; N11-C12-C13-C14 -65° | 0.00
2: C1-O2-C3-C4 8°; O2-C3-C4-C5 73°; C3-C4-C5-C6 41°; C3-N11-C12-C13 -176°; N11-C12-C13-C14 68° | 0.10
3: C1-O2-C3-C4 13°; O2-C3-C4-C5 70°; C3-C4-C5-C6 -145°; C3-N11-C12-C13 100°; N11-C12-C13-C14 -177° | 0.35

CO/C(Cc1ccccc1)=N/C[C@@H]1CO1

1: C1-O2-C3-C4 -177°; O2-C3-C4-C5 103°; C3-C4-C5-C6 -51°; C3-N11-C12-C13 124°; N11-C12-C13-C14 -95° | 0.00
2: C1-O2-C3-C4 177°; O2-C3-C4-C5 -93°; C3-C4-C5-C6 -123°; C3-N11-C12-C13 92°; N11-C12-C13-C14 19° | 0.07
3: C1-O2-C3-C4 -179°; O2-C3-C4-C5 100°; C3-C4-C5-C6 130°; C3-N11-C12-C13 -96°; N11-C12-C13-C14 153° | 0.24
4: C1-O2-C3-C4 179°; O2-C3-C4-C5 44°; C3-C4-C5-C6 78°; C3-N11-C12-C13 94°; N11-C12-C13-C14 17° | 0.64
5: C1-O2-C3-C4 178°; O2-C3-C4-C5 -101°; C3-C4-C5-C6 61°; C3-N11-C12-C13 -103°; N11-C12-C13-C14 -94° | 0.87